## Enthalpies of isomers of C11H15F3N4O4S, calculated (gas phase, 298.15 K, machine-learned potential, ±0.3 kcal/mol)

| isomer | relative enthalpy (kcal/mol) |
| --- | --- |
| CN/C=C(/NO/C=N/O)c1c(CCO)sc(OC(F)(F)F)c1N | 0.0 |
| CN/C=C(\NO/C=N\O)c1c(CCO)sc(OC(F)(F)F)c1N | 0.3 |
| CN/C=C(/NO/C=N\O)c1c(CCO)sc(OC(F)(F)F)c1N | 1.6 |
| CN/C=C(\NO/C=N/O)c1c(CCO)sc(OC(F)(F)F)c1N | 2.4 |